**Conformers, calculated (gas phase, atoms numbered as in the SMILES, hydrogens last, ±0.1 kcal/mol)**

**C=CO[C@H](/C=C/N(C)C)P(C)C**

conformer: shape | energy above the lowest (kcal/mol)
1: C1-C2-O3-C4 9°; C2-O3-C4-C5 -83°; O3-C4-C5-C6 -5°; C5-C6-N7-C8 10°; O3-C4-P10-C11 -51° | 0.00
2: C1-C2-O3-C4 171°; C2-O3-C4-C5 -75°; O3-C4-C5-C6 -15°; C5-C6-N7-C8 -8°; O3-C4-P10-C11 -51° | 0.22
3: C1-C2-O3-C4 -173°; C2-O3-C4-C5 -68°; O3-C4-C5-C6 119°; C5-C6-N7-C8 -148°; O3-C4-P10-C11 -48° | 0.86
4: C1-C2-O3-C4 6°; C2-O3-C4-C5 -80°; O3-C4-C5-C6 -17°; C5-C6-N7-C8 10°; O3-C4-P10-C11 69° | 1.67

**C#CCC(=O)O[C@H](Br)C=C**

1: C2-C3-C4-O5 -136°; C3-C4-O6-C7 177°; C4-O6-C7-Br8 -86°; O6-C7-C9-C10 -2° | 0.00
2: C2-C3-C4-O5 -7°; C3-C4-O6-C7 176°; C4-O6-C7-Br8 -84°; O6-C7-C9-C10 -128° | 0.27
3: C2-C3-C4-O5 -8°; C3-C4-O6-C7 175°; C4-O6-C7-Br8 -84°; O6-C7-C9-C10 -1° | 0.32
4: C2-C3-C4-O5 -129°; C3-C4-O6-C7 178°; C4-O6-C7-Br8 -84°; O6-C7-C9-C10 -129° | 0.42
5: C2-C3-C4-O5 123°; C3-C4-O6-C7 178°; C4-O6-C7-Br8 -83°; O6-C7-C9-C10 -128° | 0.64

**CC[P@](CBr)OC(=O)c1nnc(S(N)(=O)=O)c2c(C)nnnc12**

1: C1-C2-P3-C4 169°; C2-P3-C4-Br5 74°; C2-P3-O6-C7 172°; P3-O6-C7-O8 -2°; O6-C7-C9-N10 -104° | 0.00
2: C1-C2-P3-C4 174°; C2-P3-C4-Br5 -51°; C2-P3-O6-C7 175°; P3-O6-C7-O8 -5°; O6-C7-C9-N10 -73° | 0.35
3: C1-C2-P3-C4 -66°; C2-P3-C4-Br5 -44°; C2-P3-O6-C7 -81°; P3-O6-C7-O8 10°; O6-C7-C9-N10 -109° | 0.39
4: C1-C2-P3-C4 -66°; C2-P3-C4-Br5 -44°; C2-P3-O6-C7 -84°; P3-O6-C7-O8 11°; O6-C7-C9-N10 -114° | 0.44
5: C1-C2-P3-C4 42°; C2-P3-C4-Br5 69°; C2-P3-O6-C7 -83°; P3-O6-C7-O8 10°; O6-C7-C9-N10 -109° | 0.77

**CO/C(CF)=N\CF**

1: C1-O2-C3-C4 1°; O2-C3-C4-F5 -58°; C3-N6-C7-F8 -178° | 0.00
2: C1-O2-C3-C4 -1°; O2-C3-C4-F5 -55°; C3-N6-C7-F8 -66° | 2.21
3: C1-O2-C3-C4 0°; O2-C3-C4-F5 180°; C3-N6-C7-F8 179° | 3.36

**O=[N+]([O-])[C@H]1CC[C@]23C[C@H](Br)S[C@H]2CCN[C@@H]13**

1: O1-N2-C4-C5 -18°; C6 on C7 equatorial; C8 on C7 axial; S11 on C12 equatorial; C4 on C16 equatorial | 0.00
2: O1-N2-C4-C5 -25° | 3.34

**O=[N+]([O-])[C@H]1CC[C@]23C[C@H](Br)S[C@@H]2CCN[C@H]13**

1: O1-N2-C4-C5 169°; C6 on C7 axial; C8 on C7 equatorial; S11 on C12 equatorial; C4 on C16 equatorial | 0.00
2: O1-N2-C4-C5 -108°; C6 on C7 axial; C8 on C7 equatorial; S11 on C12 equatorial; C4 on C16 equatorial | 1.67
3: O1-N2-C4-C5 -68° | 3.16
4: O1-N2-C4-C5 -71° | 4.83
5: O1-N2-C4-C5 -17° | 5.11